**Calculated electron affinities of radicals (isolated molecules, 298.15 K, machine-learned potential, ±0.5 kcal/mol)**

radical: anion | electron affinity (kcal/mol)
CCN1CCC(C[NH])C1: CCN1CCC(C[NH-])C1 | 20.0
CCN1CCC([NH])C1: CCN1CCC([NH-])C1 | 20.9
CCN1CC[C](C#N)C1: CCN1CC[C-](C#N)C1 | 29.1
CCN1CC[C](C=O)C1: CCN1CC[C-](C=O)C1 | 37.5
CCN1CCC(C[O])C1: CCN1CCC(C[O-])C1 | 45.7